# Enthalpies of isomers (calculated, gas phase, 298.15 K)

## C18H28N2OS (±1.3 kJ/mol)

isomer	ΔH relative to the lowest isomer listed (kJ/mol)
CSC(=O)N1CCC[C@H]1C#C[C@H]1CC[C@@H]2CCCCN[C@H]2C1	0.0
CSC(=O)N1CCC[C@H]1C#C[C@H]1CC[C@H]2CCCCN[C@H]2C1	6.8
CSC(=O)N1CCC[C@H]1C#C[C@@H]1CC[C@H]2CCCCN[C@H]2C1	12.2
CSC(=O)N1CCC[C@H]1C#C[C@H]1CC[C@@H]2CCCCN[C@@H]2C1	17.9

## C7H13O3P (±0.9 kJ/mol)

isomer	ΔH relative to the lowest isomer listed (kJ/mol)
CP(C)[C@H]1COC(=O)[C@@H]1CO	0.0
CP(C)[C@H]1COC(=O)[C@H]1CO	7.0

## C5H11NO2 (±0.8 kJ/mol)

isomer	ΔH relative to the lowest isomer listed (kJ/mol)
C=C[C@H](O)[C@H](O)CN	0.0
C=C[C@H](O)[C@@H](O)CN	2.9

## C8H12OS (±0.8 kJ/mol)

isomer	ΔH relative to the lowest isomer listed (kJ/mol)
C=CO[C@H](S)/C=C/C(=C)C	0.0
C=CO[C@H](S)/C=C\C(=C)C	12.8

## C9H11NOSi (±2 kJ/mol)

isomer	ΔH relative to the lowest isomer listed (kJ/mol)
CCO[SiH2]c1ccc(C#N)cc1	0.0
N#CCO[SiH2]Cc1ccccc1	16.4
N#Cc1ccc([SiH2]CCO)cc1	99.1
O=C1N[C@H]([SiH3])[C@@H]1c1ccccc1	131.2
C#CC[SiH2]OCc1ccncc1	166.0
C#CCCO[SiH2]c1ccncc1	176.6
N#Cc1ccc(COC[SiH3])cc1	177.7
O=C[C@H](/C=C/[SiH3])c1ccncc1	198.8

## C14H18N6O4 (±4 kJ/mol)

isomer	ΔH relative to the lowest isomer listed (kJ/mol)
C=CCC(=O)Nc1nc(OC)c(/C(=N\[C@H]2CN2)OC)c(C(N)=O)n1	0.0
CC(C)[C@@H]([C@@H](O)Oc1nc(N)n[nH]1)[C@H](O)c1ccc2onnc2c1	30.6
O/N=C/[C@H]1CCC[C@H]2O[C@H](Nc3cc4c(O)onc4cn3)N[C@H]2N1	249.3
CC1(C)C[C@H]2C[C@H]([C@H](N)C=O)[C@]21C(=O)Nc1nncnc1[N+](=O)[O-]	379.3